Enthalpies of isomers (computed, gas phase, 298.15 K)

**C10H12O2 (±0.9 kJ/mol)**

isomer: enthalpy above the lowest of these (kJ/mol)
C=C[C@H]1C=C[C@H](OC(C)=O)C=C1: 0.0
C=C[C@H]1C=C[C@@H](OC(C)=O)C=C1: 0.4

**C18H21N3O3 (±1.4 kJ/mol)**

CO[C@@H]1CC[C@@H]2OCC[C@@H]2[C@@H]1NC(=O)c1ccc2cncnc2c1: 0.0
CO[C@@H]1CC[C@@H]2OCC[C@H]2[C@@H]1NC(=O)c1ccc2cncnc2c1: 5.8
CO[C@@H]1CC[C@@H]2OCC[C@@H]2[C@H]1NC(=O)c1ccc2cncnc2c1: 16.7
CO[C@@H]1CC[C@@H]2OCC[C@H]2[C@H]1NC(=O)c1ccc2cncnc2c1: 18.2

**C4H5F3N4O2S (±3 kJ/mol)**

FC(F)(F)NCOCOc1nnsn1: 0.0
NCN(O)c1nsc(OC(F)(F)F)n1: 42.2

**C12H10F3N3O2 (±4 kJ/mol)**

N[C@@H]1[C@@H](Oc2ccnc3ncccc23)[C@@H]1OC(F)(F)F: 0.0
O/N=C\[C@@H](Cc1ccc(C(F)(F)F)nc1)c1ccno1: 153.9

**C10H21N (±0.9 kJ/mol)**

C[C@@H]1CCC[C@H](C(C)(C)C)N1: 0.0
C[C@@H]1CCC[C@@H](C(C)(C)C)N1: 12.4

**C9H9NO2 (±0.9 kJ/mol)**

C#CC/C=C/C=C/C=C/[N+](=O)[O-]: 0.0
C#CC/C=C/C=C\C=C\[N+](=O)[O-]: 5.8
C#CC/C=C/C=C/C=C\[N+](=O)[O-]: 8.9
C#CC/C=C/C=C\C=C/[N+](=O)[O-]: 16.8

**C17H28N2O (±1.3 kJ/mol)**

Cc1ccc(N(C)CCC[C@@H]2CCC[C@@H]3CC[C@H]3O2)[nH]1: 0.0
Cc1ccc(N(C)CCC[C@@H]2CCC[C@@H]3CC[C@@H]3O2)[nH]1: 1.0
Cc1ccc(N(C)CCC[C@@H]2CCC[C@H]3CC[C@@H]3O2)[nH]1: 10.0
Cc1ccc(N(C)CCC[C@@H]2CCC[C@H]3CC[C@H]3O2)[nH]1: 14.2

**C9H14ClFN2 (±1 kJ/mol)**

CN1CCC[C@@H](Cl)[C@@H](C#N)C[C@@H]1F: 0.0
CN1CCC[C@@H](Cl)[C@@H](C#N)C[C@H]1F: 1.4
CN1CCC[C@@H](Cl)[C@H](C#N)C[C@H]1F: 6.8
CN1CCC[C@@H](Cl)[C@H](C#N)C[C@@H]1F: 7.1